Conformers, calculated (isolated molecules, atoms numbered as in the SMILES, hydrogens last, ±0.1 kcal/mol):

O=C(Cc1ccnnn1)[C@H]1CCC[C@@H]2CCC[C@H]([N+](=O)[O-])[C@H]21

| conformer | shape | energy above the lowest (kcal/mol) |
| --- | --- | --- |
| 1 | O1-C2-C3-C4 -119°; C2-C3-C4-C5 81°; O1-C2-C10-C11 -88°; C17-C18-N19-O20 85° | 0.00 |
| 2 | O1-C2-C3-C4 -2°; C2-C3-C4-C5 -62°; O1-C2-C10-C11 -68°; C17-C18-N19-O20 76° | 0.15 |
| 3 | O1-C2-C3-C4 -125°; C2-C3-C4-C5 92°; O1-C2-C10-C11 -76°; C17-C18-N19-O20 75° | 1.34 |
| 4 | O1-C2-C3-C4 4°; C2-C3-C4-C5 48°; O1-C2-C10-C11 -88°; C17-C18-N19-O20 -42° | 1.56 |

N/C=C\OCc1ccc(N)cc1

| conformer | shape | energy above the lowest (kcal/mol) |
| --- | --- | --- |
| 1 | H13-N1-C2-C3 18°; C2-C3-O4-C5 -135°; C3-O4-C5-C6 72°; O4-C5-C6-C7 -101°; C8-C9-N10-H21 -157° | 0.00 |
| 2 | H13-N1-C2-C3 144°; C2-C3-O4-C5 -130°; C3-O4-C5-C6 72°; O4-C5-C6-C7 -99°; C8-C9-N10-H21 156° | 0.04 |
| 3 | H13-N1-C2-C3 145°; C2-C3-O4-C5 -166°; C3-O4-C5-C6 -67°; O4-C5-C6-C7 -42°; C8-C9-N10-H21 27° | 0.05 |
| 4 | H13-N1-C2-C3 -144°; C2-C3-O4-C5 146°; C3-O4-C5-C6 -68°; O4-C5-C6-C7 -67°; C8-C9-N10-H21 27° | 0.06 |
| 5 | H13-N1-C2-C3 144°; C2-C3-O4-C5 -155°; C3-O4-C5-C6 -178°; O4-C5-C6-C7 -106°; C8-C9-N10-H21 26° | 0.39 |

CN(/C=C/B(O)O)Cc1ccco1

| conformer | shape | energy above the lowest (kcal/mol) |
| --- | --- | --- |
| 1 | C1-N2-C3-C4 8°; C3-C4-B5-O6 -2°; C4-B5-O6-H19 179°; C4-B5-O7-H20 0°; C1-N2-C8-C9 62° | 0.00 |
| 2 | C1-N2-C3-C4 -7°; C3-C4-B5-O6 -180°; C4-B5-O6-H19 0°; C4-B5-O7-H20 -180°; C1-N2-C8-C9 -70° | 0.01 |
| 3 | C1-N2-C3-C4 -8°; C3-C4-B5-O6 -179°; C4-B5-O6-H19 0°; C4-B5-O7-H20 -179°; C1-N2-C8-C9 -69° | 0.04 |
| 4 | C1-N2-C3-C4 -8°; C3-C4-B5-O6 1°; C4-B5-O6-H19 -179°; C4-B5-O7-H20 0°; C1-N2-C8-C9 -65° | 0.08 |

CN(/C=C\B(O)O)Cc1ccco1

| conformer | shape | energy above the lowest (kcal/mol) |
| --- | --- | --- |
| 1 | C1-N2-C3-C4 -138°; C3-C4-B5-O6 -176°; C4-B5-O6-H19 -179°; C4-B5-O7-H20 1°; C1-N2-C8-C9 -57° | 0.00 |
| 2 | C1-N2-C3-C4 163°; C3-C4-B5-O6 -154°; C4-B5-O6-H19 6°; C4-B5-O7-H20 180°; C1-N2-C8-C9 -70° | 1.65 |
| 3 | C1-N2-C3-C4 -140°; C3-C4-B5-O6 -176°; C4-B5-O6-H19 1°; C4-B5-O7-H20 1°; C1-N2-C8-C9 -57° | 2.44 |

CC(=O)O/C=C/C(=O)OC[C@H]1CO1

| conformer | shape | energy above the lowest (kcal/mol) |
| --- | --- | --- |
| 1 | C1-C2-O4-C5 180°; C2-O4-C5-C6 -180°; C5-C6-C7-O8 0°; C6-C7-O9-C10 -179°; C7-O9-C10-C11 -80° | 0.00 |
| 2 | C1-C2-O4-C5 -180°; C2-O4-C5-C6 179°; C5-C6-C7-O8 -1°; C6-C7-O9-C10 179°; C7-O9-C10-C11 -85° | 0.04 |
| 3 | C1-C2-O4-C5 -179°; C2-O4-C5-C6 -178°; C5-C6-C7-O8 -179°; C6-C7-O9-C10 179°; C7-O9-C10-C11 79° | 0.58 |
| 4 | C1-C2-O4-C5 -180°; C2-O4-C5-C6 179°; C5-C6-C7-O8 -2°; C6-C7-O9-C10 -179°; C7-O9-C10-C11 177° | 0.69 |

CC(=O)O/C=C\C(=O)OC[C@H]1CO1

| conformer | shape | energy above the lowest (kcal/mol) |
| --- | --- | --- |
| 1 | C1-C2-O4-C5 -179°; C2-O4-C5-C6 -178°; C5-C6-C7-O8 1°; C6-C7-O9-C10 -179°; C7-O9-C10-C11 -86° | 0.00 |
| 2 | C1-C2-O4-C5 177°; C2-O4-C5-C6 177°; C5-C6-C7-O8 -2°; C6-C7-O9-C10 179°; C7-O9-C10-C11 -80° | 0.01 |
| 3 | C1-C2-O4-C5 180°; C2-O4-C5-C6 -170°; C5-C6-C7-O8 168°; C6-C7-O9-C10 175°; C7-O9-C10-C11 179° | 0.19 |
| 4 | C1-C2-O4-C5 178°; C2-O4-C5-C6 178°; C5-C6-C7-O8 0°; C6-C7-O9-C10 180°; C7-O9-C10-C11 -178° | 0.20 |
| 5 | C1-C2-O4-C5 178°; C2-O4-C5-C6 -179°; C5-C6-C7-O8 167°; C6-C7-O9-C10 179°; C7-O9-C10-C11 -81° | 0.44 |